## Bond dissociation enthalpies of CC(=O)NC(C)CCF, calculated (gas phase, 298.15 K, machine-learned potential, ±2 kJ/mol)

| bond | radicals formed | bond dissociation enthalpy (kJ/mol) |
| --- | --- | --- |
| C-C | CC(=O)N[CH]CCF + [CH3] (methyl radical) | 346 |
| C-C | C[CH]NC(C)=O + [CH2]CF | 354 |
| C-C | [CH3] (methyl radical) + CC(CCF)N[C]=O | 370 |
| C-C | [CH2]C(C)NC(C)=O + [CH2]F | 388 |
| C-H | C[C](CCF)NC(C)=O + [H] (hydrogen atom) | 393 |
| C-N | CC([NH])=O + C[CH]CCF | 402 |
| C-N | C[C]=O (acetyl radical) + CC([NH])CCF | 403 |
| C-H | [CH2]C(=O)NC(C)CCF + [H] (hydrogen atom) | 412 |
| C-H | CC(=O)NC(C)C[CH]F + [H] (hydrogen atom) | 417 |
| C-H | CC(=O)NC(C)[CH]CF + [H] (hydrogen atom) | 418 |
| C-H | [CH2]C(CCF)NC(C)=O + [H] (hydrogen atom) | 429 |
| N-H | CC(=O)[N]C(C)CCF + [H] (hydrogen atom) | 450 |
| C-F | [CH2]CC(C)NC(C)=O + [F] (fluorine atom) | 473 |